## Interaction energies, computed (gas phase, molecules kept rigid in the shapes that they have in contact, zero with the same shapes far apart, from a machine-learned potential, ±0.1 kcal/mol)

### CCCC#CBr and Clc1ccccc1, C···C

| distance (Å) | interaction energy (kcal/mol) |
| --- | --- |
| 3.06 | -2.2 |
| 3.26 | -4.3 |
| 3.46 | -4.8 |
| 3.66 | -4.5 |
| 3.86 | -4.0 |
| 4.16 | -3.1 |
| 4.46 | -2.3 |
| 4.96 | -1.4 |
| 5.46 | -0.9 |
| 6.46 | -0.4 |
| 7.46 | -0.2 |
| 9.46 | -0.1 |

### C/C(S)=C/N and CC=O, S···C

| distance (Å) | interaction energy (kcal/mol) |
| --- | --- |
| 3.42 | -3.0 |
| 3.62 | -4.5 |
| 3.82 | -4.8 |
| 4.02 | -4.6 |
| 4.22 | -4.1 |
| 4.52 | -3.3 |
| 4.82 | -2.6 |
| 5.32 | -1.7 |
| 5.82 | -1.1 |
| 6.82 | -0.5 |
| 7.82 | -0.3 |
| 9.82 | -0.1 |

### N/C=C/CCl and Br, N···Br

| distance (Å) | interaction energy (kcal/mol) |
| --- | --- |
| 2.92 | -2.6 |
| 3.12 | -5.6 |
| 3.32 | -6.2 |
| 3.52 | -5.9 |
| 3.72 | -5.1 |
| 4.02 | -3.8 |
| 4.32 | -2.8 |
| 4.82 | -1.6 |
| 5.32 | -0.9 |
| 6.32 | -0.3 |
| 7.32 | -0.1 |
| 9.32 | 0.0 |

### OCCCBr and O=c1cc[nH]c(=O)[nH]1, Br···C

| distance (Å) | interaction energy (kcal/mol) |
| --- | --- |
| 3.21 | -9.7 |
| 3.41 | -12.3 |
| 3.61 | -13.0 |
| 3.81 | -12.6 |
| 4.01 | -11.5 |
| 4.31 | -9.4 |
| 4.61 | -7.4 |
| 5.11 | -4.6 |
| 5.61 | -2.8 |
| 6.61 | -1.1 |
| 7.61 | -0.5 |
| 9.61 | -0.1 |